Reaction thermochemistry, calculated (gas phase, 298.15 K, machine-learned potential, ±2 kJ/mol)

reaction: heat of reaction (kJ/mol)
CN=C(C)C + methane, C -> ethane, CC + CC=NC: 20.2
CN=C(C)C + hydrogen, [H][H] -> CNC(C)C: -81.1
CN=C(C)C + chlorine, ClCl -> CC(C)=NCCl + hydrogen chloride, Cl: -121.9
CN=C(C)C + chlorine, ClCl -> CN=C(C)CCl + hydrogen chloride, Cl: -113.8
CC(C)(C)CN=CCF + hydrogen, [H][H] -> CC(C)(C)CNCCF: -93.1
CC(C)(C)CN=CCF + chlorine, ClCl -> CC(C)(CCl)CN=CCF + hydrogen chloride, Cl: -123.6
CC(C)(C)CN=CCF + methane, C -> C=NCC(C)(C)C + CCF: 20.4
CC(C)(C)CN=CCF + chlorine, ClCl -> CC(C)(C)C(Cl)N=CCF + hydrogen chloride, Cl: -133.0